## Conformers (computed, isolated molecules, atoms numbered as in the SMILES, hydrogens last, from a machine-learned potential, ±0.4 kJ/mol)

### O=C(/C=C\c1ccc([N+](=O)[O-])cc1)OCF

conformer: shape | ΔE (kJ/mol)
1: O1-C2-C3-C4 -3°; C3-C4-C5-C6 144°; C7-C8-N9-O10 -1°; O1-C2-O14-C15 3°; C2-O14-C15-F16 83° | 0.00
2: O1-C2-C3-C4 -14°; C3-C4-C5-C6 29°; C7-C8-N9-O10 179°; O1-C2-O14-C15 3°; C2-O14-C15-F16 82° | 1.21
3: O1-C2-C3-C4 -147°; C3-C4-C5-C6 -143°; C7-C8-N9-O10 -1°; O1-C2-O14-C15 8°; C2-O14-C15-F16 82° | 1.87
4: O1-C2-C3-C4 159°; C3-C4-C5-C6 135°; C7-C8-N9-O10 -180°; O1-C2-O14-C15 2°; C2-O14-C15-F16 84° | 5.52
5: O1-C2-C3-C4 1°; C3-C4-C5-C6 141°; C7-C8-N9-O10 -1°; O1-C2-O14-C15 0°; C2-O14-C15-F16 -180° | 7.00

### CP(C)C/N=C\CC#N

1: C1-P2-C4-N5 169°; P2-C4-N5-C6 86°; N5-C6-C7-C8 -179° | 0.00
2: C1-P2-C4-N5 53°; P2-C4-N5-C6 -108°; N5-C6-C7-C8 -176° | 0.22
3: C1-P2-C4-N5 48°; P2-C4-N5-C6 101°; N5-C6-C7-C8 -134° | 0.77
4: C1-P2-C4-N5 168°; P2-C4-N5-C6 85°; N5-C6-C7-C8 75° | 1.52

### CC(=O)C[C@@H](Cl)c1ccncc1

1: C1-C2-C4-C5 160°; C2-C4-C5-Cl6 168°; C4-C5-C7-C8 106° | 0.00
2: C1-C2-C4-C5 -134°; C2-C4-C5-Cl6 67°; C4-C5-C7-C8 104° | 2.41
3: C1-C2-C4-C5 45°; C2-C4-C5-Cl6 58°; C4-C5-C7-C8 109° | 7.71